Calculated positions (Å), relaxed positions (Å), forces (eV/Å, ±0.009) and work on the way back, half of force times distance (eV), distorted molecules. Atoms in the order of the SMILES, hydrogens last

## CC(=O)OCC(=O)/C=C(/O)CO

{"atoms": ["C", "C", "O", "O", "C", "C", "O", "C", "C", "O", "C", "O", "H", "H", "H", "H", "H", "H", "H", "H", "H", "H"],
 "positions": [[-2.53, -1.212, 2.938], [-2.115, -0.153, 1.897], [-1.595, 0.982, 2.189], [-2.365, -0.61, 0.683], [-1.925, 0.189, -0.379], [-0.274, 0.018, -0.35], [0.237, -0.681, 0.285], [0.332, 0.776, -1.549], [1.608, 0.797, -1.737], [2.108, 1.549, -2.781], [2.612, 0.029, -0.866], [3.925, 0.273, -1.413], [-3.483, -1.621, 2.69], [-2.538, -0.755, 3.937], [-1.79, -1.914, 2.943], [-2.258, -0.211, -1.223], [-2.042, 1.187, -0.15], [-0.321, 1.401, -2.071], [3.065, 1.317, -2.683], [2.649, 0.384, 0.084], [2.333, -1.027, -0.957], [4.306, -0.563, -1.796]],
 "relaxed_positions": [[-2.516, -1.161, 2.986], [-2.112, -0.166, 1.946], [-1.635, 0.919, 2.153], [-2.355, -0.643, 0.704], [-1.831, 0.154, -0.339], [-0.319, 0.014, -0.44], [0.289, -0.723, 0.32], [0.294, 0.801, -1.494], [1.625, 0.793, -1.711], [2.151, 1.533, -2.69], [2.631, 0.001, -0.903], [3.934, 0.232, -1.439], [-3.49, -1.582, 2.751], [-2.526, -0.686, 3.961], [-1.79, -1.972, 2.981], [-2.291, -0.205, -1.258], [-2.085, 1.205, -0.196], [-0.328, 1.424, -2.122], [3.11, 1.378, -2.653], [2.606, 0.332, 0.134], [2.368, -1.053, -0.905], [4.275, -0.593, -1.785]],
 "forces": [[-0.673, 3.408, 0.124], [1.247, 2.877, 2.623], [-1.916, -4.147, -1.585], [-0.615, -0.139, 0.123], [4.624, -0.419, 3.885], [-8.473, 10.247, -12.031], [7.458, -10.128, 10.104], [-2.673, -1.034, 3.015], [2.39, 0.806, -1.081], [1.191, -1.397, 1.467], [0.311, -0.795, -4.017], [0.604, -1.428, -0.723], [-0.524, -0.378, -0.172], [-0.161, -0.034, -0.454], [1.82, -2.18, -0.132], [-1.621, -1.186, -3.546], [-0.919, 2.204, -0.07], [-0.802, 0.761, -1.005], [-0.431, 0.607, -0.542], [-0.318, 0.698, 2.777], [0.266, 0.272, 0.533], [-0.785, 1.385, 0.705]],
 "work": [[0.085], [0.047], [0.197], [0.001], [0.302], [0.712], [0.583], [0.121], [0.005], [0.104], [0.088], [0.041], [-0.011], [-0.008], [0.061], [0.085], [0.041], [0.037], [0.001], [0.058], [0.015], [-0.005]]}

Sum of the work: 2.562 eV. Energy above the relaxed shape: 2.412 eV

## Cl[C@@H]1O[C@H]1Br

{"atoms": ["Cl", "C", "O", "C", "Br", "H", "H"],
 "positions": [[0.167, 2.188, 0.173], [-0.405, 0.559, 0.259], [0.259, -0.243, 1.109], [0.447, -0.538, -0.216], [-0.379, -2.144, -0.927], [-1.464, 0.487, 0.261], [1.375, -0.38, -0.64]],
 "relaxed_positions": [[0.178, 2.211, 0.146], [-0.402, 0.57, 0.241], [0.259, -0.281, 1.153], [0.421, -0.531, -0.224], [-0.384, -2.113, -0.914], [-1.48, 0.508, 0.228], [1.408, -0.363, -0.631]],
 "forces": [[0.074, 0.576, -0.104], [-0.047, 0.569, -1.436], [1.067, -1.435, 2.496], [-2.358, -0.368, -0.446], [0.222, 0.358, 0.278], [-0.711, -0.018, -0.125], [1.754, 0.316, -0.662]],
 "work": [[0.008], [0.016], [0.082], [0.031], [0.007], [0.008], [0.029]]}

Sum of the work: 0.181 eV. Energy above the relaxed shape: 0.172 eV

## C=C[C@@H](N/C=C/CC#N)c1ccc(F)cc1

{"atoms": ["C", "C", "C", "N", "C", "C", "C", "C", "N", "C", "C", "C", "C", "F", "C", "C", "H", "H", "H", "H", "H", "H", "H", "H", "H", "H", "H", "H", "H"],
 "positions": [[0.503, 2.065, -3.056], [0.984, 1.193, -2.226], [0.165, 0.463, -1.175], [0.231, -0.975, -1.428], [-0.675, -1.761, -0.855], [-1.5, -1.499, 0.18], [-2.469, -2.492, 0.801], [-2.421, -3.808, 0.211], [-2.381, -4.823, -0.316], [0.644, 0.84, 0.191], [0.248, 2.036, 0.805], [0.723, 2.447, 2.079], [1.596, 1.57, 2.673], [2.03, 1.93, 3.888], [2.058, 0.352, 2.166], [1.558, 0.013, 0.91], [1.109, 2.527, -3.799], [-0.553, 2.271, -3.123], [2.083, 0.969, -2.227], [-0.894, 0.851, -1.278], [0.432, -1.197, -2.387], [-0.694, -2.776, -1.229], [-1.532, -0.499, 0.562], [-3.509, -2.108, 0.767], [-2.279, -2.584, 1.88], [-0.469, 2.665, 0.259], [0.383, 3.303, 2.505], [2.735, -0.21, 2.718], [1.847, -0.91, 0.449]],
 "relaxed_positions": [[0.5, 2.057, -3.089], [0.996, 1.188, -2.211], [0.164, 0.482, -1.178], [0.233, -0.948, -1.423], [-0.7, -1.791, -0.84], [-1.524, -1.485, 0.169], [-2.466, -2.473, 0.805], [-2.416, -3.798, 0.188], [-2.357, -4.836, -0.318], [0.66, 0.841, 0.213], [0.244, 2.036, 0.795], [0.704, 2.421, 2.048], [1.59, 1.587, 2.705], [2.039, 1.947, 3.919], [2.025, 0.395, 2.159], [1.552, 0.025, 0.903], [1.135, 2.556, -3.806], [-0.556, 2.294, -3.106], [2.056, 0.963, -2.197], [-0.872, 0.833, -1.267], [0.431, -1.176, -2.384], [-0.697, -2.792, -1.253], [-1.528, -0.498, 0.61], [-3.496, -2.118, 0.746], [-2.239, -2.593, 1.867], [-0.448, 2.678, 0.262], [0.387, 3.343, 2.513], [2.713, -0.228, 2.711], [1.864, -0.909, 0.459]],
 "forces": [[-1.16, 0.842, -1.352], [1.831, -1.757, 1.642], [-0.703, 0.648, -0.961], [1.222, 2.067, -0.767], [-1.966, -2.272, 1.544], [0.019, -0.008, -0.592], [-0.157, 1.039, 0.616], [-0.123, 0.845, 0.244], [0.088, -1.244, -0.564], [1.083, -0.088, 1.988], [-0.236, 0.229, -0.185], [0.24, -3.316, -3.079], [0.417, 0.004, 0.825], [0.35, -0.004, 0.559], [-1.941, 1.954, -1.492], [-0.406, 0.355, -0.43], [0.445, 0.361, -0.291], [-0.169, 0.108, 0.187], [-1.079, 0.158, 0.076], [0.788, -0.527, 0.081], [0.063, -0.005, -0.024], [0.106, -0.098, -0.205], [-0.113, 0.275, 0.43], [0.491, -0.237, -0.267], [0.148, -0.081, -0.239], [0.311, -0.146, 0.331], [-0.66, 2.224, 1.314], [0.962, -0.98, 0.73], [0.148, -0.347, -0.122]],
 "work": [[0.021], [0.028], [0.008], [0.027], [0.07], [0.003], [0.011], [0.001], [0.01], [0.03], [0.001], [0.089], [0.012], [0.01], [0.079], [0.005], [0.012], [0.003], [0.015], [0.014], [0.0], [0.003], [0.01], [0.007], [0.005], [0.003], [0.048], [-0.004], [0.0]]}

Sum of the work: 0.522 eV. Energy above the relaxed shape: 0.513 eV

## O=C(O)c1nccc(C(F)F)n1

{"atoms": ["O", "C", "O", "C", "N", "C", "C", "C", "C", "F", "F", "N", "H", "H", "H", "H"],
 "positions": [[-1.533, 0.745, 2.863], [-1.096, -0.28, 2.411], [-1.149, -1.437, 3.033], [-0.529, -0.351, 1.064], [-0.036, -1.567, 0.694], [0.551, -1.686, -0.528], [0.697, -0.524, -1.329], [0.295, 0.698, -0.809], [0.419, 2.047, -1.559], [-0.189, 1.891, -2.768], [1.717, 2.216, -1.806], [-0.322, 0.846, 0.342], [-0.836, -2.146, 2.44], [0.953, -2.582, -0.854], [1.214, -0.583, -2.248], [0.031, 2.749, -1.051]],
 "relaxed_positions": [[-1.53, 0.735, 2.91], [-1.116, -0.278, 2.431], [-1.19, -1.466, 3.039], [-0.449, -0.343, 1.07], [-0.033, -1.547, 0.687], [0.56, -1.625, -0.509], [0.731, -0.51, -1.306], [0.253, 0.693, -0.799], [0.383, 1.972, -1.584], [-0.254, 1.836, -2.773], [1.69, 2.201, -1.86], [-0.339, 0.794, 0.385], [-0.783, -2.117, 2.445], [0.898, -2.604, -0.82], [1.209, -0.564, -2.273], [-0.03, 2.82, -1.046]],
 "forces": [[0.254, -0.257, 0.178], [-1.138, 1.05, 0.287], [-0.1, -1.008, 0.605], [2.771, 0.615, -3.12], [-0.572, 0.609, -0.468], [-0.975, 4.163, 0.619], [0.152, -1.386, 1.221], [-0.884, 1.092, -0.225], [2.617, -7.655, -3.569], [-0.159, 0.414, 0.103], [0.9, 0.79, -0.174], [-0.935, -2.541, 2.036], [0.096, 0.444, 0.101], [0.437, -1.771, -0.23], [0.292, -0.004, -0.879], [-2.755, 5.443, 3.516]],
 "work": [[0.006], [0.015], [0.018], [0.104], [0.007], [0.128], [0.007], [0.015], [0.285], [-0.006], [-0.013], [0.118], [0.009], [0.004], [0.01], [0.286]]}

Sum of the work: 0.992 eV. Energy above the relaxed shape: 0.953 eV